Bond strengths (computed, isolated molecules, 298.15 K, ±0.02 eV)

NCc1cc(Cl)cc(Br)c1:

bond	radicals formed	bond dissociation enthalpy (eV)
C-N	[NH2] + [CH2]c1cc(Cl)cc(Br)c1	3.193
C-C	[CH2]N + Clc1c[c]cc(Br)c1	4.162
C-Cl	NCc1c[c]cc(Br)c1 + [Cl]	4.175
C-Br	NCc1c[c]cc(Cl)c1 + [Br]	3.538
N-H	[NH]Cc1cc(Cl)cc(Br)c1 + [H]	4.345
C-H	N[CH]c1cc(Cl)cc(Br)c1 + [H]	3.454
C-H	NCc1[c]c(Cl)cc(Br)c1 + [H]	4.982
C-H	NCc1cc(Cl)[c]c(Br)c1 + [H]	5.029
C-H	NCc1[c]c(Br)cc(Cl)c1 + [H]	4.978

NCc1cc(N)cc(Br)c1:

bond	radicals formed	bond dissociation enthalpy (eV)
C-N	[NH2] + [CH2]c1cc(N)cc(Br)c1	3.196
C-C	[CH2]N + Nc1c[c]cc(Br)c1	4.142
C-N	NCc1c[c]cc(Br)c1 + [NH2]	4.528
C-Br	NCc1c[c]cc(N)c1 + [Br]	3.575
N-H	[NH]Cc1cc(N)cc(Br)c1 + [H]	4.333
C-H	N[CH]c1cc(N)cc(Br)c1 + [H]	3.483
C-H	NCc1[c]c(N)cc(Br)c1 + [H]	4.939
N-H	[NH]c1cc(Br)cc(CN)c1 + [H]	3.971
C-H	NCc1cc(N)[c]c(Br)c1 + [H]	4.975
C-H	NCc1[c]c(Br)cc(N)c1 + [H]	4.983

NCc1cc(N)cc(C=O)c1:

bond	radicals formed	bond dissociation enthalpy (eV)
C-N	[NH2] + [CH2]c1cc(N)cc(C=O)c1	3.195
C-C	[CH2]N + Nc1c[c]cc(C=O)c1	4.152
C-N	NCc1c[c]cc(C=O)c1 + [NH2]	4.546
C-C	NCc1c[c]cc(N)c1 + [CH]=O	4.321
N-H	[NH]Cc1cc(N)cc(C=O)c1 + [H]	4.334
C-H	N[CH]c1cc(N)cc(C=O)c1 + [H]	3.467
C-H	NCc1[c]c(N)cc(C=O)c1 + [H]	4.917
N-H	[NH]c1cc(C=O)cc(CN)c1 + [H]	3.983
C-H	NCc1cc(N)[c]c(C=O)c1 + [H]	4.964
C-H	NCc1cc(N)cc([C]=O)c1 + [H]	3.944
C-H	NCc1[c]c(C=O)cc(N)c1 + [H]	4.957

NCc1cc(N)cc(CN)c1:

bond	radicals formed	bond dissociation enthalpy (eV)
C-N	[NH2] + [CH2]c1cc(N)cc(CN)c1	3.173
C-C	[CH2]N + NCc1c[c]cc(N)c1	4.119
C-N	NCc1c[c]cc(CN)c1 + [NH2]	4.511
N-H	[NH]Cc1cc(N)cc(CN)c1 + [H]	4.347
C-H	N[CH]c1cc(N)cc(CN)c1 + [H]	3.492
C-H	NCc1[c]c(N)cc(CN)c1 + [H]	4.909
N-H	[NH]c1cc(CN)cc(CN)c1 + [H]	3.922
C-H	NCc1[c]c(CN)cc(N)c1 + [H]	4.915

NCc1cc(N)cc(O)c1:

bond	radicals formed	bond dissociation enthalpy (eV)
C-N	[NH2] + [CH2]c1cc(N)cc(O)c1	3.187
C-C	[CH2]N + Nc1c[c]cc(O)c1	4.133
C-N	NCc1c[c]cc(O)c1 + [NH2]	4.519
C-O	NCc1c[c]cc(N)c1 + [OH]	4.842
N-H	[NH]Cc1cc(N)cc(O)c1 + [H]	4.331
C-H	N[CH]c1cc(N)cc(O)c1 + [H]	3.501
C-H	NCc1[c]c(N)cc(O)c1 + [H]	4.952
N-H	[NH]c1cc(O)cc(CN)c1 + [H]	3.946
C-H	NCc1cc(N)[c]c(O)c1 + [H]	4.971
O-H	NCc1cc(N)cc([O])c1 + [H]	3.754
C-H	NCc1[c]c(O)cc(N)c1 + [H]	4.959

NCc1cc(O)cc(Cc2ccccc2)c1:

bond	radicals formed	bond dissociation enthalpy (eV)
C-N	[NH2] + [CH2]c1cc(O)cc(Cc2ccccc2)c1	3.184
C-C	[CH2]N + Oc1c[c]cc(Cc2ccccc2)c1	4.139
C-O	NCc1c[c]cc(Cc2ccccc2)c1 + [OH]	4.840
C-C	NCc1c[c]cc(O)c1 + [CH2]c1ccccc1	3.934
C-C	[CH2]c1cc(O)cc(CN)c1 + [c]1ccccc1	3.933
N-H	[NH]Cc1cc(O)cc(Cc2ccccc2)c1 + [H]	4.329
C-H	N[CH]c1cc(O)cc(Cc2ccccc2)c1 + [H]	3.497
C-H	NCc1[c]c(O)cc(Cc2ccccc2)c1 + [H]	4.933
O-H	NCc1cc([O])cc(Cc2ccccc2)c1 + [H]	3.764
C-H	NCc1cc(O)[c]c(Cc2ccccc2)c1 + [H]	4.941
C-H	NCc1cc(O)cc([CH]c2ccccc2)c1 + [H]	3.610
C-H	NCc1cc(O)cc(Cc2[c]cccc2)c1 + [H]	4.881
C-H	NCc1cc(O)cc(Cc2c[c]ccc2)c1 + [H]	4.877
C-H	NCc1cc(O)cc(Cc2cc[c]cc2)c1 + [H]	4.893
C-H	NCc1[c]c(Cc2ccccc2)cc(O)c1 + [H]	4.930

NCc1cc(S)cc(C(F)(F)F)c1:

bond	radicals formed	bond dissociation enthalpy (eV)
C-N	[NH2] + [CH2]c1cc(S)cc(C(F)(F)F)c1	3.204
C-C	[CH2]N + FC(F)(F)c1c[c]cc(S)c1	4.183
C-S	NCc1c[c]cc(C(F)(F)F)c1 + [SH]	3.810
C-C	NCc1c[c]cc(S)c1 + F[C](F)F	4.782
C-F	NCc1cc(S)cc([C](F)F)c1 + [F]	5.169
N-H	[NH]Cc1cc(S)cc(C(F)(F)F)c1 + [H]	4.339
C-H	N[CH]c1cc(S)cc(C(F)(F)F)c1 + [H]	3.466
C-H	NCc1[c]c(S)cc(C(F)(F)F)c1 + [H]	4.925
S-H	NCc1cc([S])cc(C(F)(F)F)c1 + [H]	3.522
C-H	NCc1cc(S)[c]c(C(F)(F)F)c1 + [H]	4.963
C-H	NCc1[c]c(C(F)(F)F)cc(S)c1 + [H]	4.970

NCc1cc(S)cc(C2CC2)c1:

bond	radicals formed	bond dissociation enthalpy (eV)
C-N	[NH2] + [CH2]c1cc(S)cc(C2CC2)c1	3.177
C-C	[CH2]N + Sc1c[c]cc(C2CC2)c1	4.122
C-S	NCc1c[c]cc(C2CC2)c1 + [SH]	3.798
C-C	NCc1c[c]cc(S)c1 + [CH]1CC1	4.873
N-H	[NH]Cc1cc(S)cc(C2CC2)c1 + [H]	4.339
C-H	N[CH]c1cc(S)cc(C2CC2)c1 + [H]	3.479
C-H	NCc1[c]c(S)cc(C2CC2)c1 + [H]	4.923
S-H	NCc1cc([S])cc(C2CC2)c1 + [H]	3.455
C-H	NCc1cc(S)[c]c(C2CC2)c1 + [H]	4.874
C-H	NCc1cc(S)cc([C]2CC2)c1 + [H]	4.226
C-H	NCc1cc(S)cc(C2[CH]C2)c1 + [H]	4.691
C-H	NCc1[c]c(C2CC2)cc(S)c1 + [H]	4.885